# Enthalpies of isomers (computed, isolated molecules, 298.15 K)

## C19H20N4O (±1.4 kJ/mol)

isomer	enthalpy above the lowest of these (kJ/mol)
N#C[C@]1(C(=O)c2ccccc2)CC[C@H](NCc2cccnc2)CN1	0
N#C[C@]1(C(=O)c2ccccc2)CC[C@@H](NCc2cccnc2)CN1	8

## C11H14OS (±2 kJ/mol)

isomer	enthalpy above the lowest of these (kJ/mol)
COc1ccc(/C=C/CSC)cc1	0
COc1ccc(C/C=C\SC)cc1	12
C[S@](=O)C/C=C/Cc1ccccc1	26

## C8H14BrClN2O4S (±1.1 kJ/mol)

isomer	enthalpy above the lowest of these (kJ/mol)
CS(=O)(=O)[C@H](O)C[C@@]1(N)CN[C@H](C=O)[C@]1(Cl)Br	0
CS(=O)(=O)[C@H](O)C[C@]1(N)CN[C@H](C=O)[C@]1(Cl)Br	1
CS(=O)(=O)[C@H](O)C[C@@]1(N)CN[C@H](C=O)[C@@]1(Cl)Br	4
CS(=O)(=O)[C@H](O)C[C@]1(N)CN[C@@H](C=O)[C@@]1(Cl)Br	15